Computed proton affinities (isolated molecules, 298.15 K, machine-learned potential, ±0.4 kcal/mol):

**O=C1OCC1F**

ion formed: atom, proton affinity (kcal/mol)
[OH+]=C1OCC1F: O, 180.2

**O=C1OCC1O**

OC1COC1=[OH+]: O, 187.2
O=C1OCC1[OH2+]: O, 165.1

**O=C1OCC1S**

[OH+]=C1OCC1S: O, 187.2
O=C1OCC1[SH2+]: S, 174.0